Conformers (calculated, isolated molecules, atoms numbered as in the SMILES, hydrogens last, from a machine-learned potential, ±0.004 eV)

**CP(C)[C@H](O)CC(=O)COc1ccccc1**

conformer,shape,relative energy (eV)
1,C1-P2-C4-O5 49°; P2-C4-O5-H24 170°; P2-C4-C6-C7 -175°; C4-C6-C7-O8 -2°; C6-C7-C9-O10 -1°; hydrogen bond O5-H···O8 2.12 Å,0.000
2,C1-P2-C4-O5 -163°; P2-C4-O5-H24 -88°; P2-C4-C6-C7 59°; C4-C6-C7-O8 68°; C6-C7-C9-O10 -8°; hydrogen bond O5-H···O8 2.05 Å,0.042
3,C1-P2-C4-O5 48°; P2-C4-O5-H24 171°; P2-C4-C6-C7 -175°; C4-C6-C7-O8 -4°; C6-C7-C9-O10 -177°; hydrogen bond O5-H···O8 2.11 Å,0.064
4,C1-P2-C4-O5 -71°; P2-C4-O5-H24 -76°; P2-C4-C6-C7 63°; C4-C6-C7-O8 37°; C6-C7-C9-O10 178°; hydrogen bond O5-H···O8 2.09 Å,0.069
5,C1-P2-C4-O5 -58°; P2-C4-O5-H24 -91°; P2-C4-C6-C7 66°; C4-C6-C7-O8 61°; C6-C7-C9-O10 175°; hydrogen bond O5-H···O8 2.03 Å,0.118

**CP(C)CC(=O)C[C@H](O)C#N**

conformer,shape,relative energy (eV)
1,C1-P2-C4-C5 -167°; P2-C4-C5-O6 105°; C4-C5-C7-C8 156°; C5-C7-C8-O9 63°; C7-C8-O9-H23 -56°; hydrogen bond O9-H···O6 1.99 Å,0.000
2,C1-P2-C4-C5 179°; P2-C4-C5-O6 -93°; C4-C5-C7-C8 -169°; C5-C7-C8-O9 -64°; C7-C8-O9-H23 64°; hydrogen bond O9-H···O6 2.07 Å,0.047
3,C1-P2-C4-C5 172°; P2-C4-C5-O6 -101°; C4-C5-C7-C8 170°; C5-C7-C8-O9 59°; C7-C8-O9-H23 -58°; hydrogen bond O9-H···O6 2.00 Å,0.048
4,C1-P2-C4-C5 -42°; P2-C4-C5-O6 -79°; C4-C5-C7-C8 -170°; C5-C7-C8-O9 -64°; C7-C8-O9-H23 64°; hydrogen bond O9-H···O6 2.06 Å,0.058
5,C1-P2-C4-C5 -91°; P2-C4-C5-O6 -108°; C4-C5-C7-C8 160°; C5-C7-C8-O9 61°; C7-C8-O9-H23 -55°; hydrogen bond O9-H···O6 1.98 Å,0.131

**CP(C)CC(=O)C[C@H](O)C(N)=O**

conformer,shape,relative energy (eV)
1,C1-P2-C4-C5 41°; P2-C4-C5-O6 80°; C4-C5-C7-C8 157°; C5-C7-C8-O9 -153°; C7-C8-O9-H24 -122°; hydrogen bond O9-H···O12 1.92 Å; hydrogen bond N11-H···O6 1.96 Å,0.000
2,C1-P2-C4-C5 -178°; P2-C4-C5-O6 93°; C4-C5-C7-C8 166°; C5-C7-C8-O9 -157°; C7-C8-O9-H24 -119°; hydrogen bond O9-H···O12 1.93 Å; hydrogen bond N11-H···O6 1.98 Å,0.011
3,C1-P2-C4-C5 171°; P2-C4-C5-O6 -98°; C4-C5-C7-C8 177°; C5-C7-C8-O9 -159°; C7-C8-O9-H24 -118°; hydrogen bond O9-H···O12 1.93 Å; hydrogen bond N11-H···O6 2.00 Å,0.018
4,C1-P2-C4-C5 49°; P2-C4-C5-O6 -91°; C4-C5-C7-C8 126°; C5-C7-C8-O9 65°; C7-C8-O9-H24 -38°; hydrogen bond O9-H···O6 1.93 Å,0.032
5,C1-P2-C4-C5 -169°; P2-C4-C5-O6 -74°; C4-C5-C7-C8 -172°; C5-C7-C8-O9 -164°; C7-C8-O9-H24 -116°; hydrogen bond O9-H···O12 1.94 Å; hydrogen bond N11-H···O6 2.04 Å,0.061

**CP(C)CC(=O)C[C@H](O)Cl**

conformer,shape,relative energy (eV)
1,C1-P2-C4-C5 -68°; P2-C4-C5-O6 105°; C4-C5-C7-C8 151°; C5-C7-C8-O9 57°; C7-C8-O9-H22 -47°; hydrogen bond O9-H···O6 1.91 Å,0.000
2,C1-P2-C4-C5 178°; P2-C4-C5-O6 -106°; C4-C5-C7-C8 131°; C5-C7-C8-O9 61°; C7-C8-O9-H22 -40°; hydrogen bond O9-H···O6 1.92 Å,0.027
3,C1-P2-C4-C5 62°; P2-C4-C5-O6 -76°; C4-C5-C7-C8 161°; C5-C7-C8-O9 55°; C7-C8-O9-H22 -50°; hydrogen bond O9-H···O6 1.90 Å,0.060
4,C1-P2-C4-C5 -87°; P2-C4-C5-O6 -102°; C4-C5-C7-C8 148°; C5-C7-C8-O9 58°; C7-C8-O9-H22 -45°; hydrogen bond O9-H···O6 1.90 Å,0.110

**CP(C)CC(=O)C[C@H](O)F**

conformer,shape,relative energy (eV)
1,C1-P2-C4-C5 178°; P2-C4-C5-O6 -106°; C4-C5-C7-C8 127°; C5-C7-C8-O9 61°; C7-C8-O9-H22 -38°; hydrogen bond O9-H···O6 1.94 Å,0.000
2,C1-P2-C4-C5 171°; P2-C4-C5-O6 -106°; C4-C5-C7-C8 149°; C5-C7-C8-O9 57°; C7-C8-O9-H22 -44°; hydrogen bond O9-H···O6 1.90 Å,0.003
3,C1-P2-C4-C5 171°; P2-C4-C5-O6 -104°; C4-C5-C7-C8 147°; C5-C7-C8-O9 57°; C7-C8-O9-H22 -43°; hydrogen bond O9-H···O6 1.89 Å,0.080
4,C1-P2-C4-C5 -173°; P2-C4-C5-O6 2°; C4-C5-C7-C8 133°; C5-C7-C8-O9 59°; C7-C8-O9-H22 -40°; hydrogen bond O9-H···O6 1.92 Å,0.087
5,C1-P2-C4-C5 -47°; P2-C4-C5-O6 -13°; C4-C5-C7-C8 139°; C5-C7-C8-O9 59°; C7-C8-O9-H22 -42°; hydrogen bond O9-H···O6 1.91 Å,0.112